**Conformers, computed (isolated molecules, atoms numbered as in the SMILES, hydrogens last, from a machine-learned potential, ±0.1 kcal/mol)**

NCc1ccc2c(C(N)=O)c[nH]c2c1

| conformer | shape | energy above the lowest (kcal/mol) |
| --- | --- | --- |
| 1 | H15-N1-C2-C3 175°; N1-C2-C3-C4 153°; C6-C7-C8-N9 -14°; C7-C8-N9-H21 -169° | 0.00 |
| 2 | H15-N1-C2-C3 56°; N1-C2-C3-C4 81°; C6-C7-C8-N9 -14°; C7-C8-N9-H21 -24° | 0.32 |
| 3 | H15-N1-C2-C3 -67°; N1-C2-C3-C4 154°; C6-C7-C8-N9 -167°; C7-C8-N9-H21 170° | 0.43 |
| 4 | H15-N1-C2-C3 -60°; N1-C2-C3-C4 80°; C6-C7-C8-N9 168°; C7-C8-N9-H21 -171° | 0.64 |

C=C[C@@H]1CC[C@H]([C@@H](CO)Nc2nc(N)n[nH]2)N1

| conformer | shape | energy above the lowest (kcal/mol) |
| --- | --- | --- |
| 1 | C1-C2-C3-C4 127°; C5-C6-C7-C8 73°; C6-C7-C8-O9 -151°; C7-C8-O9-H30 -54°; C6-C7-N10-C11 171°; hydrogen bond O9-H···N12 1.87 Å; hydrogen bond N10-H···N17 2.12 Å | 0.00 |
| 2 | C1-C2-C3-C4 -121°; C5-C6-C7-C8 168°; C6-C7-C8-O9 65°; C7-C8-O9-H30 76°; C6-C7-N10-C11 -162°; hydrogen bond O9-H···N12 2.08 Å; hydrogen bond N10-H···N17 2.16 Å | 0.22 |
| 3 | C1-C2-C3-C4 128°; C5-C6-C7-C8 175°; C6-C7-C8-O9 70°; C7-C8-O9-H30 -55°; C6-C7-N10-C11 114°; hydrogen bond O9-H···N17 2.03 Å | 0.27 |
| 4 | C1-C2-C3-C4 115°; C5-C6-C7-C8 170°; C6-C7-C8-O9 179°; C7-C8-O9-H30 -45°; C6-C7-N10-C11 92°; hydrogen bond N10-H···N17 2.26 Å | 0.37 |
| 5 | C1-C2-C3-C4 -121°; C5-C6-C7-C8 165°; C6-C7-C8-O9 57°; C7-C8-O9-H30 163°; C6-C7-N10-C11 171°; hydrogen bond N17-H···O9 2.27 Å | 0.66 |